Enthalpies of isomers, calculated (isolated molecules, 298.15 K)

**C9H12N2O2S (±0.6 kcal/mol)**

| isomer | enthalpy above the lowest of these (kcal/mol) |
| --- | --- |
| N[C@H](C(=O)NC[C@H]1CO1)c1cccs1 | 43.5 |
| CSC[C@H](N)c1ccc([N+](=O)[O-])cc1 | 81.6 |
| CN(Cc1cccs1)C(=O)CC(N)=O | 5.3 |
| CC(=O)NCOC(=N)Cc1cccs1 | 16.6 |
| CC(=O)NCNC(=O)Cc1cccs1 | 0.0 |
| CC(=O)NCN(C=O)Cc1cccs1 | 10.1 |
| C[S@](=O)/C(Cc1ccc(N)cc1)=N\O | 70.4 |
| C[S@](=O)CN(C=O)Cc1ccncc1 | 39.3 |
| CO/C(CC(N)=O)=N/Cc1cccs1 | 24.5 |
| CC(=O)[C@H](N)C(=O)NCc1cccs1 | 13.9 |
| C[S@](=O)[C@H](Cc1ccc(N)cc1)N=O | 87.4 |
| CN(CC(N)=O)C(=O)Cc1cccs1 | 6.2 |

**C10H19NO2S (±0.6 kcal/mol)**

| isomer | enthalpy above the lowest of these (kcal/mol) |
| --- | --- |
| CS(=O)(=O)[C@]12CCCC[C@H]1NCCC2 | 16.0 |
| C=C[C@H](N/C=C/C(C)(C)C)S(C)(=O)=O | 47.4 |
| CS[C@H]1C[C@H](CO)CC[C@H]1NC(C)=O | 0.0 |
| CS(=O)(=O)[C@H]1CC[C@H]2CC[C@@H](N)C[C@@H]21 | 11.1 |
| CC(C)[C@H]1C[C@]2(S(N)(=O)=O)C[C@@H]2[C@H]1C | 23.6 |
| NS(=O)(=O)[C@@]12CCCC[C@@H]1CCCC2 | 2.7 |
| NS(=O)(=O)[C@H]1CC[C@@H]2CCCCC[C@@H]21 | 7.8 |

**C12H18N4O2 (±0.8 kcal/mol)**

| isomer | enthalpy above the lowest of these (kcal/mol) |
| --- | --- |
| O=C(Oc1ccn[nH]1)N1CNC[C@H]2CCCC[C@H]21 | 0.0 |
| C#C[C@]1(C(C)C)[C@@H](C)CO[C@@H]1CNc1nnno1 | 83.7 |

**C10H20N2S (±0.2 kcal/mol)**

| isomer | enthalpy above the lowest of these (kcal/mol) |
| --- | --- |
| CN1[C@H]2SCC[C@H]2N[C@H]1C(C)(C)C | 0.4 |
| CN1[C@H]2SCC[C@@H]2N[C@H]1C(C)(C)C | 11.2 |
| CN1[C@H]2SCC[C@H]2N[C@@H]1C(C)(C)C | 0.0 |
| CN1[C@H]2SCC[C@@H]2N[C@@H]1C(C)(C)C | 13.1 |

**C8H13Br (±0.19 kcal/mol)**

| isomer | enthalpy above the lowest of these (kcal/mol) |
| --- | --- |
| C=C[C@H]1CCCC[C@@H]1Br | 0.0 |
| C=C[C@H]1CCCC[C@H]1Br | 0.1 |

**C15H17F3 (±0.3 kcal/mol)**

| isomer | enthalpy above the lowest of these (kcal/mol) |
| --- | --- |
| C=CC[C@H]1CC[C@@H](c2ccc(C(F)(F)F)cc2)C1 | 0.0 |
| C=CC[C@H]1CC[C@H](c2ccc(C(F)(F)F)cc2)C1 | 0.1 |

**C6H9NO3S (±0.2 kcal/mol)**

| isomer | enthalpy above the lowest of these (kcal/mol) |
| --- | --- |
| C[C@H]1C(=O)NC(=O)[C@@H]1[S@@](C)=O | 0.0 |
| C[C@H]1C(=O)NC(=O)[C@H]1[S@](C)=O | 2.4 |
| C[C@H]1C(=O)NC(=O)[C@@H]1[S@](C)=O | 0.6 |
| C[C@H]1C(=O)NC(=O)[C@H]1[S@@](C)=O | 1.3 |

**C9H18FN (±0.5 kcal/mol)**

| isomer | enthalpy above the lowest of these (kcal/mol) |
| --- | --- |
| CN(/C=C/C(C)(C)C)CCF | 22.0 |
| CN(C)CC(C)(C)C1(F)CC1 | 33.5 |
| CN(/C=C/CF)CC(C)(C)C | 20.0 |
| CNCCC1(F)CCCCC1 | 0.0 |